Computed geometry (isolated molecules, Å, at the energy minimum)

22
C7H12O3
H 1.7194 -0.1132 1.2457
C -1.8568 1.1598 2.0712
C 1.5062 -0.8956 0.5188
H -0.0526 -2.4199 -1.1436
H -2.8495 -0.0768 1.0563
H 2.4510 -1.2022 0.0707
H 2.0942 0.5549 -1.7454
H 1.0872 -1.7531 1.0451
C -0.8319 1.1635 0.9416
C 0.3575 -1.5274 -1.6109
H -0.3285 -1.2173 -2.3975
H 0.4808 1.1950 -2.0532
C -0.7700 -0.0613 0.0514
O -2.9650 0.4473 1.8741
O -1.7707 -0.7273 -0.1518
C 0.5612 -0.4148 -0.5907
H 1.3444 1.6304 -0.5715
H 1.3156 -1.7792 -2.0651
H -1.0951 2.0019 0.2889
C 1.1484 0.8230 -1.2755
O -1.6785 1.8086 3.0644
H 0.1327 1.4039 1.3770

Structure: CC(C)(C)C(=O)CC(=O)O